Geometry and vibrations (computed, gas phase, Å, at the energy minimum)

C[C@@H]1CCC[C@@H]([C@H](CO)NC=O)C1, C10H19NO2:

Harmonic vibrations (cm^-1): 44, 67, 93, 116, 162, 176, 191, 206, 215, 274, 286, 326, 340, 381, 396, 426, 464, 474, 487, 532, 575, 647, 767, 786, 842, 859, 888, 897, 925, 956, 987, 1015, 1030, 1038, 1049, 1079, 1085, 1099, 1123, 1134, 1146, 1171, 1192, 1210, 1233, 1242, 1285, 1298, 1309, 1338, 1346, 1361, 1368, 1378, 1383, 1390, 1399, 1402, 1415, 1416, 1419, 1457, 1486, 1487, 1494, 1506, 1511, 1516, 1519, 1539, 1739, 2984, 3010, 3013, 3014, 3018, 3018, 3031, 3034, 3037, 3041, 3066, 3069, 3072, 3081, 3090, 3105, 3113, 3635, 3744
Zero-point energy: 180.9 kcal/mol
Entropy at 298.15 K (vibrations below 60 cm^-1 counted as 60): 479.5 J/(mol K)
Rotational constants (GHz): 1.448, 0.440, 0.375

32
C[C@@H]1CCC[C@@H]([C@H](CO)NC=O)C1 C10H19NO2
C -0.147 3.622 -0.552
C 1.283 -2.422 0.708
H -0.334 1.774 1.207
H 1.637 -2.170 1.712
H -2.579 0.932 1.383
H -1.893 -1.074 0.967
C 1.849 -1.405 -0.283
H 2.070 -1.102 -2.417
H -2.805 0.955 -0.369
O -0.307 4.181 0.521
H 1.648 0.697 -0.724
H -0.519 -0.722 2.003
H 2.128 -2.793 -1.922
C 1.256 -0.022 -0.002
H -0.608 -3.126 1.468
O -2.820 2.779 0.495
C -2.315 1.463 0.466
H -0.638 -0.285 -1.002
C -0.804 -1.036 0.993
C 1.642 -1.835 -1.733
H -0.619 -2.782 -0.246
H 1.665 -3.419 0.479
H -0.273 1.964 -1.706
C -0.275 -0.003 -0.005
C -0.241 -2.427 0.716
H 2.927 -1.337 -0.117
H 0.204 4.155 -1.445
H 1.591 0.313 0.985
H -2.151 3.357 0.882
N -0.364 2.311 -0.767
H 0.588 -1.948 -1.984
C -0.798 1.405 0.288

C[C@@H]1CCC[C@H]([C@@H](CO)NC=O)C1, C10H19NO2:

Harmonic vibrations (cm^-1): 46, 53, 97, 140, 159, 174, 230, 234, 238, 260, 278, 328, 346, 405, 426, 436, 445, 487, 533, 572, 641, 697, 793, 805, 835, 863, 868, 904, 926, 954, 983, 998, 1009, 1030, 1038, 1073, 1091, 1102, 1122, 1139, 1153, 1177, 1198, 1235, 1245, 1260, 1270, 1296, 1304, 1316, 1337, 1343, 1375, 1381, 1384, 1389, 1398, 1404, 1410, 1416, 1429, 1482, 1485, 1487, 1495, 1503, 1505, 1507, 1514, 1550, 1745, 2979, 2995, 2999, 3010, 3010, 3011, 3025, 3026, 3030, 3045, 3060, 3066, 3079, 3095, 3098, 3102, 3107, 3642, 3660
Zero-point energy: 181.3 kcal/mol
Entropy at 298.15 K (vibrations below 60 cm^-1 counted as 60): 473.2 J/(mol K)
Rotational constants (GHz): 1.238, 0.512, 0.416

32
C[C@@H]1CCC[C@H]([C@@H](CO)NC=O)C1 C10H19NO2
H 0.787 -2.701 -2.645
H -0.481 3.433 1.142
C 1.217 -3.126 0.324
N 0.074 -2.629 -0.179
C 0.210 -0.154 -0.355
H -0.773 -2.996 0.216
C -0.717 0.002 0.849
H 1.245 -0.161 -0.001
O 2.346 -2.770 0.023
C 0.041 1.030 -1.306
H -1.275 2.378 3.313
C -0.670 2.492 0.620
H -1.761 -0.041 0.508
H 1.044 -3.927 1.054
H 0.384 -1.060 -3.142
C -0.503 1.323 1.584
H 0.531 1.334 1.951
C -0.038 -1.478 -1.085
H -1.299 0.621 3.477
C 0.828 -1.650 -2.342
H -2.481 1.428 2.445
H 2.527 -1.692 -1.461
H -0.575 -0.824 1.549
H 1.292 2.412 -0.249
H -1.712 2.521 0.282
O 2.152 -1.202 -2.208
H 0.100 3.185 -1.276
H -1.079 -1.494 -1.421
C -1.440 1.444 2.776
H -0.972 1.005 -1.728
H 0.745 0.944 -2.131
C 0.253 2.356 -0.584

C/N=C(\CBr)S(C)(=O)=O, C4H8BrNO2S:

Harmonic vibrations (cm^-1): 30, 50, 84, 137, 162, 191, 201, 281, 300, 324, 352, 363, 506, 535, 548, 680, 737, 800, 874, 966, 974, 1010, 1096, 1124, 1155, 1175, 1218, 1274, 1353, 1368, 1437, 1450, 1458, 1474, 1491, 1513, 1719, 3041, 3072, 3110, 3119, 3135, 3177, 3179, 3200
Zero-point energy: 79.3 kcal/mol
Entropy at 298.15 K (vibrations below 60 cm^-1 counted as 60): 440.3 J/(mol K)
Rotational constants (GHz): 1.606, 0.602, 0.504

17
C/N=C(\CBr)S(C)(=O)=O C4H8BrNO2S
H 1.530 1.944 -0.919
H 2.952 1.781 0.157
C -0.482 -1.808 0.058
O 2.019 -0.500 1.558
H -2.552 0.827 -1.109
C -0.104 -0.355 0.076
C 1.879 1.633 0.059
O 2.272 -0.767 -0.891
H 0.370 -2.438 0.292
N -0.834 0.674 0.026
H -2.739 1.243 0.590
H 1.339 2.140 0.851
S 1.663 -0.105 0.225
H -1.299 -2.015 0.741
H -2.655 -0.465 0.093
Br -1.084 -2.330 -1.714
C -2.275 0.539 -0.096